Calculated forces (eV/Å, ±0.009) and positions (Å), distorted molecules. Atoms in the order of the SMILES, hydrogens last

## CC(C)(C)[C@@H]1O[C@@H]1[C@H]1CO1

Energy above the relaxed shape: 0.163 eV

| atom | Fx (eV/Å) | Fy (eV/Å) | Fz (eV/Å) | x (Å) | y (Å) | z (Å) |
| --- | --- | --- | --- | --- | --- | --- |
| C1 | 0.002 | 0.016 | -0.001 | -0.482 | -0.170 | 1.562 |
| C2 | 0.012 | -0.011 | -0.005 | 0.777 | 0.274 | 0.825 |
| C3 | -0.016 | 0.017 | -0.037 | 1.704 | -0.923 | 0.615 |
| C4 | -0.027 | 0.012 | 0.030 | 1.487 | 1.345 | 1.656 |
| C5 | -0.001 | 0.019 | 0.003 | 0.522 | 0.883 | -0.538 |
| O6 | 0.006 | -0.025 | -0.003 | -0.567 | 1.796 | -0.722 |
| C7 | 0.024 | 0.040 | -0.029 | -0.550 | 0.588 | -1.495 |
| C8 | 0.025 | 0.026 | -0.092 | -1.663 | -0.371 | -1.247 |
| C9 | 1.119 | 0.202 | -2.184 | -2.192 | -1.197 | -2.332 |
| O10 | -0.071 | -0.001 | -0.103 | -1.319 | -1.758 | -1.346 |
| H11 | -0.002 | 0.001 | 0.001 | -0.215 | -0.440 | 2.584 |
| H12 | -0.001 | -0.006 | 0.003 | -1.214 | 0.636 | 1.605 |
| H13 | -0.002 | -0.011 | -0.001 | -0.935 | -1.043 | 1.098 |
| H14 | -0.009 | -0.007 | 0.011 | 2.623 | -0.625 | 0.106 |
| H15 | 0.009 | 0.001 | 0.005 | 1.210 | -1.689 | 0.016 |
| H16 | 0.010 | -0.008 | 0.023 | 1.978 | -1.358 | 1.576 |
| H17 | -0.003 | 0.002 | -0.010 | 1.754 | 0.948 | 2.636 |
| H18 | 0.015 | -0.014 | -0.003 | 0.839 | 2.211 | 1.801 |
| H19 | 0.016 | 0.006 | -0.010 | 2.401 | 1.681 | 1.166 |
| H20 | -0.007 | -0.005 | 0.005 | 1.441 | 1.244 | -0.996 |
| H21 | -0.018 | -0.018 | 0.029 | -0.312 | 0.745 | -2.544 |
| H22 | -0.002 | 0.000 | 0.001 | -2.315 | -0.122 | -0.421 |
| H23 | -1.112 | -0.222 | 2.466 | -1.716 | -1.096 | -3.419 |
| H24 | 0.035 | -0.014 | -0.098 | -3.215 | -1.546 | -2.287 |

## O=C(O)C/C(O)=C/C(=O)CB(O)O

Energy above the relaxed shape: 0.515 eV

| atom | Fx (eV/Å) | Fy (eV/Å) | Fz (eV/Å) | x (Å) | y (Å) | z (Å) |
| --- | --- | --- | --- | --- | --- | --- |
| O1 | 2.969 | 4.510 | 0.350 | 2.923 | 3.560 | 1.518 |
| C2 | -2.758 | -3.844 | -0.243 | 2.395 | 2.545 | 1.471 |
| O3 | 0.470 | -0.069 | 0.189 | 2.972 | 1.343 | 1.652 |
| C4 | -0.516 | -0.484 | -0.889 | 0.926 | 2.403 | 1.223 |
| C5 | -1.698 | -1.222 | 1.310 | 0.647 | 1.323 | 0.207 |
| O6 | 0.372 | -0.662 | -1.712 | 1.141 | 1.540 | -0.968 |
| C7 | 0.875 | 1.408 | 0.628 | -0.139 | 0.203 | 0.496 |
| C8 | -0.727 | -0.027 | 2.034 | -0.349 | -0.801 | -0.504 |
| O9 | 1.080 | 0.527 | -2.078 | 0.078 | -0.690 | -1.641 |
| C10 | -2.564 | 0.900 | 1.040 | -1.108 | -2.017 | -0.139 |
| B11 | 1.617 | 0.878 | -2.575 | -2.235 | -2.416 | -1.181 |
| O12 | -0.318 | -0.241 | 1.464 | -2.058 | -2.148 | -2.550 |
| O13 | -2.360 | -1.127 | -0.486 | -3.307 | -3.092 | -0.823 |
| H14 | 0.021 | -0.169 | -0.048 | 3.898 | 1.532 | 1.854 |
| H15 | 0.081 | -0.072 | 0.095 | 0.555 | 3.353 | 0.836 |
| H16 | -0.066 | -0.057 | 0.233 | 0.416 | 2.165 | 2.146 |
| H17 | 0.159 | 0.871 | 0.837 | 0.885 | 0.730 | -1.558 |
| H18 | 0.172 | -0.119 | -0.797 | -0.510 | 0.102 | 1.527 |
| H19 | 1.225 | -1.426 | 0.156 | -0.452 | -2.828 | -0.125 |
| H20 | 0.762 | -0.064 | -0.715 | -1.612 | -1.933 | 0.860 |
| H21 | 0.135 | 0.098 | -0.114 | -1.234 | -1.662 | -2.659 |
| H22 | 1.069 | 0.389 | 1.320 | -3.889 | -3.307 | -1.605 |

## N#CC/C=C\c1ccc(N)cc1

Energy above the relaxed shape: 6.411 eV

| atom | Fx (eV/Å) | Fy (eV/Å) | Fz (eV/Å) | x (Å) | y (Å) | z (Å) |
| --- | --- | --- | --- | --- | --- | --- |
| N1 | -5.066 | -2.265 | 9.470 | 0.948 | 3.244 | -2.758 |
| C2 | 9.490 | 3.640 | -17.930 | 0.323 | 2.992 | -1.613 |
| C3 | -3.959 | -3.857 | 6.668 | -0.336 | 2.872 | -0.523 |
| C4 | 0.536 | 16.050 | -2.751 | -1.618 | 1.971 | -0.679 |
| C5 | -1.527 | -10.800 | 1.351 | -1.777 | 0.819 | -0.465 |
| C6 | -2.076 | -2.901 | 3.658 | -0.783 | -0.138 | -0.144 |
| C7 | -3.973 | -1.114 | 1.918 | -1.148 | -1.131 | 0.802 |
| C8 | 5.565 | 1.761 | -0.871 | -0.371 | -2.181 | 1.226 |
| C9 | -5.632 | 2.163 | -4.073 | 1.088 | -2.066 | 0.864 |
| N10 | 5.510 | -7.030 | -0.074 | 1.951 | -2.909 | 1.352 |
| C11 | 0.553 | -7.396 | 7.188 | 1.384 | -1.099 | -0.275 |
| C12 | -1.237 | 6.135 | -5.120 | 0.500 | -0.223 | -0.500 |
| H13 | -0.314 | 1.160 | 0.893 | -0.626 | 3.808 | -0.146 |
| H14 | -0.473 | 0.287 | 0.783 | 0.390 | 2.340 | 0.113 |
| H15 | 1.270 | -1.912 | 0.541 | -2.462 | 2.727 | -0.982 |
| H16 | -0.965 | -0.444 | -0.016 | -2.751 | 0.419 | -0.560 |
| H17 | 2.385 | 0.883 | -2.015 | -2.231 | -1.223 | 1.374 |
| H18 | -1.417 | -0.549 | 0.640 | -0.417 | -2.836 | 2.056 |
| H19 | -0.268 | 3.696 | -0.672 | 1.701 | -3.959 | 1.692 |
| H20 | -2.336 | 1.789 | 1.946 | 2.794 | -3.227 | 0.669 |
| H21 | 4.065 | 0.601 | -1.686 | 2.362 | -1.089 | -0.414 |
| H22 | -0.132 | 0.102 | 0.153 | 0.817 | 0.499 | -1.264 |

## CC(=O)OC1CCC1

Energy above the relaxed shape: 5.062 eV

| atom | Fx (eV/Å) | Fy (eV/Å) | Fz (eV/Å) | x (Å) | y (Å) | z (Å) |
| --- | --- | --- | --- | --- | --- | --- |
| C1 | 1.396 | 1.112 | -3.884 | 1.499 | -1.402 | 2.536 |
| C2 | 12.670 | 7.461 | 7.968 | 0.800 | -0.343 | 1.708 |
| O3 | -0.734 | -0.417 | 0.803 | 1.236 | 0.826 | 1.646 |
| O4 | -11.549 | -3.050 | -11.872 | 0.097 | -0.816 | 0.958 |
| C5 | -3.346 | 2.046 | 1.367 | -0.468 | 0.335 | -0.046 |
| C6 | -1.773 | -4.586 | -0.873 | 0.245 | 0.854 | -1.249 |
| C7 | -1.783 | 2.426 | 0.828 | -0.993 | 0.731 | -2.161 |
| C8 | -2.559 | 2.835 | -0.017 | -1.554 | -0.213 | -0.979 |
| H9 | -0.748 | -1.059 | 0.371 | 2.357 | -0.940 | 3.041 |
| H10 | 1.427 | 0.666 | 1.395 | 1.606 | -2.142 | 1.673 |
| H11 | -2.607 | -2.214 | 3.864 | 0.602 | -1.757 | 2.799 |
| H12 | 1.382 | -3.721 | -0.854 | -0.921 | 1.396 | 0.531 |
| H13 | 2.114 | -1.717 | -0.773 | 0.823 | 0.063 | -1.562 |
| H14 | 3.021 | 4.932 | 0.401 | 0.785 | 1.645 | -1.141 |
| H15 | 0.487 | -2.543 | -0.272 | -1.471 | 1.824 | -2.168 |
| H16 | 0.467 | 0.926 | 1.993 | -1.002 | 0.265 | -3.223 |
| H17 | 0.017 | -2.094 | 0.174 | -1.366 | -1.138 | -1.416 |
| H18 | 2.119 | -1.004 | -0.617 | -2.661 | 0.010 | -0.663 |

## O=P(O)(O)O[C@@H](CO)[C@@H]1CO1

Energy above the relaxed shape: 2.759 eV

| atom | Fx (eV/Å) | Fy (eV/Å) | Fz (eV/Å) | x (Å) | y (Å) | z (Å) |
| --- | --- | --- | --- | --- | --- | --- |
| O1 | 4.803 | -4.218 | 4.717 | -3.118 | 0.689 | -0.458 |
| P2 | -3.943 | 3.552 | -4.064 | -1.984 | -0.304 | 0.690 |
| O3 | -0.082 | 0.346 | -0.182 | -2.532 | -1.716 | 1.116 |
| O4 | -0.314 | -0.035 | -0.181 | -1.607 | 0.316 | 2.072 |
| O5 | -0.533 | 0.112 | 0.010 | -0.580 | -0.663 | 0.023 |
| C6 | 0.183 | 0.267 | -0.288 | 0.073 | 0.302 | -0.800 |
| C7 | -0.048 | 0.004 | 0.003 | 0.209 | 1.648 | -0.087 |
| O8 | -0.018 | -0.083 | 0.050 | 0.686 | 1.489 | 1.243 |
| C9 | 0.020 | -0.041 | 0.037 | 1.436 | -0.230 | -1.155 |
| C10 | 0.011 | -0.012 | -0.019 | 1.917 | -1.539 | -0.731 |
| O11 | -0.005 | 0.005 | 0.011 | 2.356 | -0.349 | -0.055 |
| H12 | -0.138 | -0.031 | -0.082 | -3.254 | -1.980 | 0.539 |
| H13 | 0.164 | 0.158 | -0.062 | -0.743 | 0.778 | 2.027 |
| H14 | -0.037 | -0.014 | 0.057 | -0.506 | 0.448 | -1.715 |
| H15 | -0.039 | -0.014 | -0.034 | -0.762 | 2.135 | -0.017 |
| H16 | -0.004 | -0.019 | -0.003 | 0.876 | 2.290 | -0.668 |
| H17 | 0.006 | 0.028 | 0.016 | 1.442 | 0.887 | 1.204 |
| H18 | -0.020 | 0.007 | 0.005 | 1.877 | 0.227 | -2.034 |
| H19 | -0.017 | 0.003 | 0.008 | 2.689 | -2.027 | -1.310 |
| H20 | 0.011 | -0.016 | 0.001 | 1.260 | -2.169 | -0.151 |

## O=Cc1ccc(CCl)cc1

Energy above the relaxed shape: 4.741 eV

| atom | Fx (eV/Å) | Fy (eV/Å) | Fz (eV/Å) | x (Å) | y (Å) | z (Å) |
| --- | --- | --- | --- | --- | --- | --- |
| O1 | -25.775 | -9.979 | 13.962 | -0.941 | -1.508 | 3.240 |
| C2 | 23.534 | 8.492 | -10.439 | -0.060 | -1.202 | 2.837 |
| C3 | 3.143 | 3.997 | -3.420 | -0.108 | -0.709 | 1.490 |
| C4 | 3.186 | -2.947 | -0.234 | -1.311 | -0.382 | 0.783 |
| C5 | -1.202 | 1.328 | -0.663 | -1.184 | -0.066 | -0.576 |
| C6 | 1.966 | -1.238 | 1.621 | -0.001 | 0.454 | -1.147 |
| C7 | -1.632 | -4.792 | 0.162 | -0.002 | 1.006 | -2.566 |
| Cl8 | -0.605 | 3.174 | -0.265 | -0.080 | 2.663 | -2.509 |
| C9 | -2.293 | 0.502 | -2.753 | 1.267 | 0.339 | -0.322 |
| C10 | -3.182 | 0.550 | -3.298 | 1.151 | -0.216 | 0.965 |
| H11 | -0.027 | -0.063 | -0.491 | 0.936 | -1.146 | 3.399 |
| H12 | -1.449 | 0.289 | 0.412 | -2.101 | -1.007 | 1.104 |
| H13 | 1.597 | 0.391 | 0.503 | -2.160 | -0.137 | -1.164 |
| H14 | 0.367 | -0.349 | -0.280 | 0.907 | 0.747 | -3.072 |
| H15 | 1.842 | 1.903 | 0.842 | -0.901 | 0.413 | -3.104 |
| H16 | -2.242 | -0.563 | 1.481 | 2.283 | 0.657 | -0.839 |
| H17 | 2.771 | -0.695 | 2.858 | 2.055 | -0.038 | 1.365 |